Computed conformers (gas phase, atoms numbered as in the SMILES, hydrogens last, ±0.4 kJ/mol)

O=S(=O)(c1cn[nH]c1)c1cnc2[nH]ccc2c1:

conformer: shape | ΔE (kJ/mol)
1: O1-S2-C4-C5 -29°; O1-S2-C9-C10 -161° | 0.0
2: O1-S2-C4-C5 164°; O1-S2-C9-C10 -158° | 0.6
3: O1-S2-C4-C5 -30°; O1-S2-C9-C10 30° | 0.6

O=S(=O)(c1cn[nH]c1/N=C/[C@H]1CCCCS1)[C@H]1CCSC1:

1: O1-S2-C4-C5 144°; N7-C8-N9-C10 -126°; N9-C10-C11-C12 13°; O1-S2-C17-C18 -179°; C10 on C11 axial | 0.0
2: O1-S2-C4-C5 -24°; N7-C8-N9-C10 129°; N9-C10-C11-C12 -10°; O1-S2-C17-C18 56°; C10 on C11 axial | 1.6
3: O1-S2-C4-C5 -23°; N7-C8-N9-C10 128°; N9-C10-C11-C12 -14°; O1-S2-C17-C18 57°; C10 on C11 axial | 1.7
4: O1-S2-C4-C5 -23°; N7-C8-N9-C10 131°; N9-C10-C11-C12 -7°; O1-S2-C17-C18 180°; C10 on C11 axial | 2.8
5: O1-S2-C4-C5 -27°; N7-C8-N9-C10 129°; N9-C10-C11-C12 -124°; O1-S2-C17-C18 55°; C10 on C11 axial | 3.5

O=S(=O)(c1cn[nH]c1/N=C/[C@H]1CCCCS1)[C@@H]1CCSC1:

1: O1-S2-C4-C5 21°; N7-C8-N9-C10 -136°; N9-C10-C11-C12 111°; O1-S2-C17-C18 178°; C10 on C11 axial | 0.0
2: O1-S2-C4-C5 157°; N7-C8-N9-C10 -131°; N9-C10-C11-C12 117°; O1-S2-C17-C18 51°; C10 on C11 axial | 0.0
3: O1-S2-C4-C5 -154°; N7-C8-N9-C10 130°; N9-C10-C11-C12 -8°; O1-S2-C17-C18 -55°; C10 on C11 axial | 3.0
4: O1-S2-C4-C5 -153°; N7-C8-N9-C10 130°; N9-C10-C11-C12 -123°; O1-S2-C17-C18 -57°; C10 on C11 equatorial | 3.3
5: O1-S2-C4-C5 -17°; N7-C8-N9-C10 129°; N9-C10-C11-C12 -12°; O1-S2-C17-C18 48°; C10 on C11 axial | 4.3

O=S(=O)(c1cn[nH]c1/N=C\[C@H]1CCCCS1)[C@H]1CCSC1:

1: O1-S2-C4-C5 -18°; N7-C8-N9-C10 107°; N9-C10-C11-C12 142°; O1-S2-C17-C18 -180°; C10 on C11 equatorial | 0.0
2: O1-S2-C4-C5 16°; N7-C8-N9-C10 -110°; N9-C10-C11-C12 85°; O1-S2-C17-C18 -174°; C10 on C11 equatorial | 12.3
3: O1-S2-C4-C5 150°; N7-C8-N9-C10 -111°; N9-C10-C11-C12 84°; O1-S2-C17-C18 -65°; C10 on C11 equatorial | 12.4
4: O1-S2-C4-C5 150°; N7-C8-N9-C10 -111°; N9-C10-C11-C12 46°; O1-S2-C17-C18 55°; C10 on C11 axial | 13.3
5: O1-S2-C4-C5 148°; N7-C8-N9-C10 59°; N9-C10-C11-C12 140°; O1-S2-C17-C18 53°; C10 on C11 equatorial | 13.7

O=S(=O)(c1cn[nH]c1/N=C\[C@H]1CCCCS1)[C@@H]1CCSC1:

1: O1-S2-C4-C5 -147°; N7-C8-N9-C10 106°; N9-C10-C11-C12 142°; O1-S2-C17-C18 -54°; C10 on C11 equatorial | 0.0
2: O1-S2-C4-C5 -138°; N7-C8-N9-C10 104°; N9-C10-C11-C12 144°; O1-S2-C17-C18 180°; C10 on C11 equatorial | 3.5
3: O1-S2-C4-C5 -140°; N7-C8-N9-C10 105°; N9-C10-C11-C12 141°; O1-S2-C17-C18 -179°; C10 on C11 axial | 5.3
4: O1-S2-C4-C5 1°; N7-C8-N9-C10 -72°; N9-C10-C11-C12 -38°; O1-S2-C17-C18 66°; C10 on C11 equatorial | 13.1

O=S(=O)(c1cnc(C(F)F)[nH]1)[C@H]1CCCN1:

1: O1-S2-C4-C5 -141°; N6-C7-C8-F9 142°; O1-S2-C12-C13 -171° | 0.0
2: O1-S2-C4-C5 -167°; N6-C7-C8-F9 143°; O1-S2-C12-C13 -40° | 8.9
3: O1-S2-C4-C5 -169°; N6-C7-C8-F9 134°; O1-S2-C12-C13 -39° | 8.9
4: O1-S2-C4-C5 -168°; N6-C7-C8-F9 133°; O1-S2-C12-C13 -169° | 9.0
5: O1-S2-C4-C5 -161°; N6-C7-C8-F9 139°; O1-S2-C12-C13 75° | 9.4